## Calculated reaction enthalpies from bond strengths (gas phase, 298.15 K, bond dissociation enthalpies in kcal/mol, ±0.5 kcal/mol)

C=C(C)C=CC[SiH3] + ClCl -> C=C(C)C=CCl + [SiH3]CCl; broken C-C in C=C(C)C=CC[SiH3] 99.5, Cl-Cl in ClCl 57.8; formed C-Cl in C=C(C)C=CCl 95.1, C-Cl in [SiH3]CCl 80.0; ΔH 157.3 - 175.1 = -17.8 kcal/mol